## Calculated reaction enthalpies from bond strengths (isolated molecules, 298.15 K, bond dissociation enthalpies in kJ/mol, from a machine-learned potential, ±3 kJ/mol)

CSCOC(=O)c1cccc(NC(C)=O)c1 + S → CS + CSCOC(=O)c1cccc(NC=O)c1
Broken: C-C in CSCOC(=O)c1cccc(NC(C)=O)c1 368.7, S-H in S 380.5
Formed: C-S in CS 311.1, C-H in CSCOC(=O)c1cccc(NC=O)c1 392.9
ΔH = 749.2 - 704.0 = 45.2 kJ/mol